**Conformers (calculated, isolated molecules, atoms numbered as in the SMILES, hydrogens last, from a machine-learned potential, ±0.4 kJ/mol)**

C[C@H]1C[C@@H](C=O)CC[C@H]1OC(=O)c1ncccn1

{"conformer": "1", "shape": "C3-C4-C5-O6 126°; C8-C9-O10-C11 -82°; C9-O10-C11-O12 -1°; O10-C11-C13-N14 178°; C1 on C2 equatorial; C5 on C4 equatorial; O10 on C9 axial", "energy_above_the_lowest_kj_per_mol": 0.00}
{"conformer": "2", "shape": "C3-C4-C5-O6 -119°; C8-C9-O10-C11 -83°; C9-O10-C11-O12 -1°; O10-C11-C13-N14 177°; C1 on C2 equatorial; C5 on C4 equatorial; O10 on C9 axial", "energy_above_the_lowest_kj_per_mol": 0.59}
{"conformer": "3", "shape": "C3-C4-C5-O6 138°; C8-C9-O10-C11 -157°; C9-O10-C11-O12 4°; O10-C11-C13-N14 44°; C1 on C2 axial; C5 on C4 axial; O10 on C9 equatorial", "energy_above_the_lowest_kj_per_mol": 8.11}
{"conformer": "4", "shape": "C3-C4-C5-O6 -23°; C8-C9-O10-C11 -80°; C9-O10-C11-O12 -1°; O10-C11-C13-N14 -14°; C1 on C2 axial; C5 on C4 axial; O10 on C9 equatorial", "energy_above_the_lowest_kj_per_mol": 14.82}

C[C@H]1C[C@@H](C=O)CC[C@@H]1OC(=O)c1ncccn1

{"conformer": "1", "shape": "C3-C4-C5-O6 0°; C8-C9-O10-C11 82°; C9-O10-C11-O12 0°; O10-C11-C13-N14 0°; C1 on C2 equatorial; C5 on C4 equatorial; O10 on C9 equatorial", "energy_above_the_lowest_kj_per_mol": 0.00}
{"conformer": "2", "shape": "C3-C4-C5-O6 0°; C8-C9-O10-C11 124°; C9-O10-C11-O12 1°; O10-C11-C13-N14 21°; C1 on C2 equatorial; C5 on C4 equatorial; O10 on C9 equatorial", "energy_above_the_lowest_kj_per_mol": 3.00}
{"conformer": "3", "shape": "C3-C4-C5-O6 -120°; C8-C9-O10-C11 127°; C9-O10-C11-O12 1°; O10-C11-C13-N14 15°; C1 on C2 equatorial; C5 on C4 equatorial; O10 on C9 equatorial", "energy_above_the_lowest_kj_per_mol": 4.44}
{"conformer": "4", "shape": "C3-C4-C5-O6 -17°; C8-C9-O10-C11 157°; C9-O10-C11-O12 -2°; O10-C11-C13-N14 -12°; C1 on C2 axial; C5 on C4 axial; O10 on C9 axial", "energy_above_the_lowest_kj_per_mol": 11.90}
{"conformer": "5", "shape": "C3-C4-C5-O6 119°; C8-C9-O10-C11 163°; C9-O10-C11-O12 -3°; O10-C11-C13-N14 -37°", "energy_above_the_lowest_kj_per_mol": 17.33}